## Calculated conformers (gas phase, atoms numbered as in the SMILES, hydrogens last, machine-learned potential, ±0.004 eV)

### CC[C@@H]1C=CCC[C@@H]1[S@@](C)=O

conformer: shape, relative energy (eV)
1: C1-C2-C3-C4 -59°; C7-C8-S9-C10 76°, 0.000
2: C1-C2-C3-C4 66°; C7-C8-S9-C10 70°, 0.055
3: C1-C2-C3-C4 -56°; C7-C8-S9-C10 -39°, 0.085

### CC[C@@H]1C=CCC[C@@H]1[S@](C)=O

1: C1-C2-C3-C4 -58°; C7-C8-S9-C10 173°, 0.000
2: C1-C2-C3-C4 -59°; C7-C8-S9-C10 79°, 0.030
3: C1-C2-C3-C4 66°; C7-C8-S9-C10 167°, 0.040
4: C1-C2-C3-C4 62°; C7-C8-S9-C10 75°, 0.063
5: C1-C2-C3-C4 -65°; C7-C8-S9-C10 139°, 0.071

### CC[C@@H]1C=CCC[C@H]1[S@](C)=O

1: C1-C2-C3-C4 -60°; C7-C8-S9-C10 -70°, 0.000
2: C1-C2-C3-C4 -169°; C7-C8-S9-C10 -70°, 0.002
3: C1-C2-C3-C4 -70°; C7-C8-S9-C10 -80°, 0.032
4: C1-C2-C3-C4 66°; C7-C8-S9-C10 -73°, 0.043
5: C1-C2-C3-C4 -165°; C7-C8-S9-C10 75°, 0.081

### COC(=O)[C@@H]1C[C@@H]2SC[C@]23CCN[C@@H]3[C@@H]1C(C)=O

1: C1-O2-C3-O4 11°; O2-C3-C5-C6 -177°; C14-C15-C16-C17 178°, 0.000
2: C1-O2-C3-O4 -1°; O2-C3-C5-C6 -23°; C14-C15-C16-C17 86°; C3 on C5 equatorial; S8 on C7 equatorial; C9 on C10 equatorial; C11 on C10 axial; N13 on C14 equatorial; C16 on C15 axial, 0.084
3: C1-O2-C3-O4 -7°; O2-C3-C5-C6 3°; C14-C15-C16-C17 177°, 0.086